**Computed bond dissociation enthalpies of CC(C)(C)C1CCC(O)C1 (isolated molecules, 298.15 K, ±0.02 eV)**

bond: radicals formed | bond dissociation enthalpy (eV)
O-H: CC(C)(C)C1CCC([O])C1 + [H] | 4.535
C-H: [CH2]C(C)(C)C1CCC(O)C1 + [H] | 4.436
C-H: CC(C)(C)C1C[CH]C(O)C1 + [H] | 4.229
C-H: CC(C)(C)C1[CH]C(O)CC1 + [H] | 4.199
C-H: CC(C)(C)C1[CH]CC(O)C1 + [H] | 4.184
C-H: CC(C)(C)[C]1CCC(O)C1 + [H] | 4.104
C-H: CC(C)(C)C1CC[C](O)C1 + [H] | 4.082
C-O: CC(C)(C)C1C[CH]CC1 + [OH] | 4.051
C-C: [CH3] + C[C](C)C1CCC(O)C1 | 3.751
C-C: C[C](C)C + OC1C[CH]CC1 | 3.576